Bond dissociation enthalpies (calculated, isolated molecules, 298.15 K, some bonds left out, ±0.4 kcal/mol)

**C=CC=CC(=O)[N+](=O)[O-]**

bond  radicals formed                                  bond dissociation enthalpy (kcal/mol)
C-C   vinyl radical, [CH]=C + [CH]=CC(=O)[N+](=O)[O-]  119.8
C-H   [CH]=CC=CC(=O)[N+](=O)[O-] + hydrogen atom, [H]  112.3
C-H   C=[C]C=CC(=O)[N+](=O)[O-] + hydrogen atom, [H]   96.9
C-H   C=C[C]=CC(=O)[N+](=O)[O-] + hydrogen atom, [H]   104.4
C-H   C=CC=[C]C(=O)[N+](=O)[O-] + hydrogen atom, [H]   114.0
C-N   C=CC=C[C]=O + O=[N+][O-]                         50.8

**C#CCC(N)[SiH3]**

bond  radicals formed                         bond dissociation enthalpy (kcal/mol)
C-C   [C]#C + [CH2]C(N)[SiH3]                 123.2
C-C   C#C[CH2] + N[CH][SiH3]                  65.3
C-N   C#CC[CH][SiH3] + amino radical, [NH2]   81.5
C-Si  C#CC[CH]N + [SiH3]                      75.1
C-H   [C]#CCC(N)[SiH3] + hydrogen atom, [H]   133.0
C-H   C#C[CH]C(N)[SiH3] + hydrogen atom, [H]  87.8
C-H   C#CC[C](N)[SiH3] + hydrogen atom, [H]   85.7
N-H   C#CCC([NH])[SiH3] + hydrogen atom, [H]  97.0
Si-H  C#CCC(N)[SiH2] + hydrogen atom, [H]     92.5

**O=C(CO)OCO**

bond  radicals formed                         bond dissociation enthalpy (kcal/mol)
C-C   O=[C]OCO + [CH2]O                       91.5
C-O   [CH2]C(=O)OCO + hydroxyl radical, [OH]  90.4
C-O   O=[C]CO + [O]CO                         100.3
C-O   [O]C(=O)CO + [CH2]O                     95.8
C-O   [CH2]OC(=O)CO + hydroxyl radical, [OH]  100.8
C-H   O=C([CH]O)OCO + hydrogen atom, [H]      84.2
O-H   [O]CC(=O)OCO + hydrogen atom, [H]       109.5
C-H   O=C(CO)O[CH]O + hydrogen atom, [H]      98.5
O-H   [O]COC(=O)CO + hydrogen atom, [H]       107.4